A relaxed molecule: computed positions (Å); atoms in no particular order

Positions:
H1 0.600 1.187 -1.586
C2 -1.079 1.408 2.416
O3 -0.300 1.137 0.215
H4 -1.714 -0.532 -0.487
C5 0.554 0.511 -0.737
H6 -0.921 1.055 3.428
C7 0.009 -0.829 -1.177
H8 1.555 0.388 -0.325
O9 0.647 -0.155 1.795
H10 1.750 -2.068 -1.167
H11 0.448 -2.602 -2.266
C12 -0.145 0.696 1.489
C13 0.976 -1.747 -1.862
H14 -2.107 1.224 2.112
N15 -1.179 -1.236 -0.997
Cl16 1.813 -0.916 -3.208
H17 -0.905 2.481 2.358

Bonds of each atom but hydrogen, with their lengths:
C2: H6 1.083, C12 1.496, H14 1.088, H17 1.089
O3: C5 1.424, C12 1.357
C5: H1 1.086, O3 1.424, C7 1.512, H8 1.089
C7: C5 1.512, C13 1.499, N15 1.269
O9: C12 1.202
C12: C2 1.496, O3 1.357, O9 1.202
C13: C7 1.499, H10 1.089, H11 1.083, Cl16 1.790
N15: H4 1.021, C7 1.269
Cl16: C13 1.790

Double bonds: C7=N15, O9=C12

SMILES: CC(=O)OCC(=N)CCl

Atoms in the order of the SMILES: C2, C12, O9, O3, C5, C7, N15, C13, Cl16